# Conformers, calculated (gas phase, atoms numbered as in the SMILES, hydrogens last, ±0.1 kcal/mol)

## CC(C)/C(CCc1ccccc1)=N\O

conformer	shape	ΔE (kcal/mol)
1	C1-C2-C4-C5 68°; C2-C4-C5-C6 -132°; C4-C5-C6-C7 64°; C5-C6-C7-C8 82°; C4-N13-O14-H31 -179°	0.00
2	C1-C2-C4-C5 63°; C2-C4-C5-C6 -129°; C4-C5-C6-C7 63°; C5-C6-C7-C8 79°; C4-N13-O14-H31 -179°	0.02
3	C1-C2-C4-C5 50°; C2-C4-C5-C6 137°; C4-C5-C6-C7 -67°; C5-C6-C7-C8 -82°; C4-N13-O14-H31 179°	0.04
4	C1-C2-C4-C5 28°; C2-C4-C5-C6 70°; C4-C5-C6-C7 177°; C5-C6-C7-C8 87°; C4-N13-O14-H31 177°	0.18
5	C1-C2-C4-C5 97°; C2-C4-C5-C6 -69°; C4-C5-C6-C7 -58°; C5-C6-C7-C8 -42°; C4-N13-O14-H31 -179°	0.80

## C[Si](C)(C)C(F)(F)[C@@H]1CCNC1

conformer	shape	ΔE (kcal/mol)
1	C1-Si2-C5-F6 -50°; Si2-C5-C8-C9 65°	0.00
2	C1-Si2-C5-F6 69°; Si2-C5-C8-C9 -64°	0.78
3	C1-Si2-C5-F6 -176°; Si2-C5-C8-C9 -170°	1.15
4	C1-Si2-C5-F6 -50°; Si2-C5-C8-C9 -70°	1.45
5	C1-Si2-C5-F6 -51°; Si2-C5-C8-C9 65°	2.17

## CC(=O)C[C@@](C)(O)C#N

conformer	shape	ΔE (kcal/mol)
1	C1-C2-C4-C5 -161°; C2-C4-C5-C6 -177°; C4-C5-O7-H18 54°; hydrogen bond O7-H···O3 1.95 Å	0.00
2	C1-C2-C4-C5 166°; C2-C4-C5-C6 -67°; C4-C5-O7-H18 -58°; hydrogen bond O7-H···O3 1.99 Å	1.75
3	C1-C2-C4-C5 -101°; C2-C4-C5-C6 -65°; C4-C5-O7-H18 -177°	3.64
4	C1-C2-C4-C5 172°; C2-C4-C5-C6 66°; C4-C5-O7-H18 -179°	3.86

## C[Si](C)(C)c1ccc(CO)[nH]1

conformer	shape	ΔE (kcal/mol)
1	C1-Si2-C5-C6 -1°; C7-C8-C9-O10 -127°; C8-C9-O10-H25 56°	0.00
2	C1-Si2-C5-C6 142°; C7-C8-C9-O10 149°; C8-C9-O10-H25 171°	1.31
3	C1-Si2-C5-C6 -37°; C7-C8-C9-O10 145°; C8-C9-O10-H25 169°	1.37
4	C1-Si2-C5-C6 174°; C7-C8-C9-O10 -180°; C8-C9-O10-H25 179°	1.82

## CC(C)C(=O)C[N+](=O)[O-]

conformer	shape	ΔE (kcal/mol)
1	C1-C2-C4-O5 -104°; C2-C4-C6-N7 29°; C4-C6-N7-O8 -103°	0.00
2	C1-C2-C4-O5 32°; C2-C4-C6-N7 -170°; C4-C6-N7-O8 -93°	0.72
3	C1-C2-C4-O5 -139°; C2-C4-C6-N7 170°; C4-C6-N7-O8 93°	1.58
4	C1-C2-C4-O5 105°; C2-C4-C6-N7 53°; C4-C6-N7-O8 71°	2.21

## c1ccc(Oc2ccc(-c3cccs3)cc2)cc1

conformer	shape	ΔE (kcal/mol)
1	C3-C4-O5-C6 37°; C4-O5-C6-C7 42°; C8-C9-C10-C11 154°	0.00
2	C3-C4-O5-C6 47°; C4-O5-C6-C7 -148°; C8-C9-C10-C11 151°	0.01
3	C3-C4-O5-C6 94°; C4-O5-C6-C7 0°; C8-C9-C10-C11 29°	0.20
4	C3-C4-O5-C6 -170°; C4-O5-C6-C7 81°; C8-C9-C10-C11 27°	0.31